**Reaction energies (computed, isolated molecules, 298.15 K, ±3 kJ/mol)**

reaction: type, reaction enthalpy (kJ/mol), ΔG (kJ/mol)
- CC(=O)OCCl + COC(F)(F)F → O=C(COC(F)(F)F)OCCl + C: reverse of the exchange of groups with methane, 2.4, 17.9
- O=C(O)COC(F)(F)F + OCCl → O=C(COC(F)(F)F)OCCl + O: reverse of the hydrolysis of the C(=O)-O bond, -0.4, 7.1
- O=Cc1nc([N+](=O)[O-])c(Cl)[nH]1 + Cl → O=Cc1nc([N+](=O)[O-])c[nH]1 + ClCl: reverse of the chlorination of the aromatic ring, 94.0, 91.9
- CN=Cc1nc([N+](=O)[O-])c[nH]1 + O → O=Cc1nc([N+](=O)[O-])c[nH]1 + CN: reverse of the imine formation with methylamine, 34.7, 29.3